Bonds broken and formed (computed, gas phase, 298.15 K, bond dissociation enthalpies in kJ/mol, ±3 kJ/mol)

CC(C)(C)c1ccc(C(F)(F)F)cn1 + ClCl → CC(C)(C)c1cc(Cl)c(C(F)(F)F)cn1 + Cl; broken C-H in CC(C)(C)c1ccc(C(F)(F)F)cn1 473.1, Cl-Cl in ClCl 242.0; formed C-Cl in CC(C)(C)c1cc(Cl)c(C(F)(F)F)cn1 396.0, H-Cl in Cl 431.1; ΔH 715.1 - 827.1 = -112.0 kJ/mol